Electron affinities of radicals, calculated (gas phase, 298.15 K, from a machine-learned potential, ±0.5 kcal/mol)

radical	anion	electron affinity (kcal/mol)
CCC1C=C[C](C#N)C=C1	CCC1C=C[C-](C#N)C=C1	39.8